Computed molecules in contact (gas phase, best geometry found, against the relaxed molecules far apart, ±0.4 kJ/mol)

pair	interaction energy (kJ/mol)	closest contact
CS[C@@H](C)CO with ethanol (CCO)	-31	O···H 1.91 Å
carbon disulfide (S=C=S) with carbon disulfide (S=C=S)	-10	C···C 3.51 Å
C/N=C(/C)S with dimethylamine (CNC)	-25	H···N 2.06 Å